Geometry, calculated (isolated molecules, Å, at the energy minimum)

19
C4H11NO2Si
H -2.3933 -0.5279 -0.5081
C 1.0395 1.5619 0.6740
H -0.5922 -0.6985 2.4921
H 0.6781 1.3949 2.7573
C 0.1915 1.0709 1.8297
H 0.4230 -1.2145 -2.7398
H -2.3698 -1.9881 -2.4111
H -0.7849 1.5539 1.7828
H 2.0509 1.1638 0.7256
C -0.1060 -0.5288 -2.0812
O 1.8120 -0.6268 -0.6490
C 0.8382 -0.0342 -1.0405
O 0.4383 1.1642 -0.5610
Si -1.5595 -1.4463 -1.3004
H 0.8630 -0.8650 1.7683
H -1.0793 -2.5622 -0.4697
N -0.0181 -0.3687 1.7292
H 1.0751 2.6481 0.6602
H -0.5064 0.3035 -2.6586

Structure: NCCOC(=O)C[SiH3]

30
C12H12N6
C 1.3982 -0.2129 0.6470
N 0.3266 -2.0505 3.5302
H -2.3667 -1.1976 -0.1528
H 0.9802 3.0556 0.2361
C 0.8001 1.0097 0.8267
C 0.3719 -0.9381 2.7684
C -1.2427 -0.2827 -1.5512
C -0.4731 0.8211 -1.9427
C -1.2418 -1.3704 -2.4229
H -1.5945 0.1555 0.4001
N -0.5481 -1.3963 -3.5572
H -1.2687 2.2072 -0.5179
C -0.3723 2.0764 -1.1268
C -0.0024 1.2650 1.9874
H 2.0016 -0.4241 -0.2250
C 1.1777 -1.1970 1.6361
C 0.1696 -0.3059 -3.8203
H -0.4441 2.2487 2.0886
N -2.0296 -0.2801 -0.3994
C 0.8799 2.0746 -0.2305
H -1.8271 -2.2531 -2.1869
N 0.2397 0.7920 -3.0727
N 1.6222 -2.4689 1.7097
C -0.2315 0.3249 2.9575
H -0.8360 0.5339 3.8273
H 1.7547 1.9155 -0.8608
H 1.2378 -3.8216 3.1668
H -0.3085 2.9138 -1.8198
H 0.7477 -0.3104 -4.7337
N 1.0790 -2.8843 2.8386

Structure: Nc1cncnc1CCc1ccc2n[nH]nc2c1

26
C7H11F3N2O3
H 1.8343 1.8008 1.0246
H 2.8247 -1.0511 1.1016
C 1.8575 0.8169 0.5548
F -1.2435 -1.8796 -1.2102
H -0.9302 -0.9197 1.2299
N -1.3729 1.6696 -2.1342
H 2.5494 0.8634 -0.2815
F -0.0553 -3.6779 -1.1052
O -2.0119 1.6865 -3.3943
C -0.5502 1.5329 0.4046
C -0.5286 -2.6683 -0.3924
C 0.4330 0.4152 0.1109
H 0.3856 0.1671 -0.9453
H -3.2228 0.9882 -1.4769
O 0.4854 -2.0311 0.1856
O -1.8904 1.1798 0.0430
H -0.5911 1.7242 1.4753
H -1.2997 1.9560 -3.9765
N 0.9618 -0.6951 2.0776
H -0.2574 2.4414 -0.1206
C -2.2024 1.2747 -1.2552
C 0.1161 -0.8190 0.9527
C 2.2631 -0.2448 1.5813
H 0.9879 -1.5218 2.6560
H 2.8589 0.1587 2.3963
F -1.4012 -3.1671 0.4980

Structure: O/N=C/OC[C@H]1CCN[C@@H]1OC(F)(F)F

26
C7H11F3N2O3
N -0.9728 -1.8289 -3.6430
C 2.8747 0.1889 0.6023
O 1.7798 0.4010 1.3314
H -1.9458 -0.4758 -0.2269
N -0.2643 -0.6213 1.9226
H -2.4699 -1.0992 -2.5181
H -0.5790 2.5212 1.5261
H -2.0631 1.6743 1.1248
C -1.3150 0.2258 -0.7786
H 0.2019 -1.2471 2.5626
H -1.9432 1.0047 -1.2174
C -0.2971 0.8479 0.1507
C -0.7853 0.6028 2.5402
F 3.8867 0.8399 1.1554
F 3.2067 -1.1089 0.5362
F 2.7489 0.6097 -0.6625
H -1.7059 0.3854 3.0769
C -1.3981 -1.1376 -2.6637
O -0.6109 -0.4646 -1.8112
H 0.3398 1.5225 -0.4155
O 0.4273 -1.7922 -3.7118
H -0.0724 1.0450 3.2391
H 0.5991 -2.3438 -4.4775
H 0.8206 -1.0610 0.1918
C -1.0028 1.5393 1.3363
C 0.5402 -0.2278 0.8298

Structure: O/N=C\OC[C@H]1CCN[C@@H]1OC(F)(F)F

30
C13H14F2S
C -2.4854 2.2615 -0.3047
C 4.0369 -1.5241 -0.4086
H -1.9350 2.1533 1.7675
H -2.0594 0.0724 3.0582
H 1.9551 -1.6817 -0.6996
H 4.1453 -2.4543 0.1469
C -2.8167 0.1529 -1.4114
C -2.5169 -0.5120 -0.2276
H 0.7575 -0.1480 -2.1071
H -2.4733 3.3422 -0.3276
H 0.2631 0.1540 0.4898
H -2.3696 -1.4557 2.2698
C 2.6454 -0.9358 -0.3038
F 4.3291 -1.7663 -1.7113
C 0.5612 -0.4503 1.3387
H -0.0027 -1.4624 3.0845
C 2.5024 0.3574 -1.0344
H 3.2362 1.1195 -0.8052
C -2.1862 1.5912 0.8770
S 2.2824 -0.7374 1.4802
C -2.1961 0.1986 0.9286
H -3.0306 2.0627 -2.3723
H 1.4084 1.5609 -2.3713
H -3.0668 -0.4126 -2.2984
H -2.5270 -1.5945 -0.1989
F 4.9642 -0.6462 0.0523
C 1.5047 0.6026 -1.8826
C -0.3298 -0.8631 2.2419
C -1.7984 -0.5281 2.1828
C -2.7984 1.5434 -1.4534

Structure: C=C[C@H](S/C=C/Cc1ccccc1)C(F)F

30
C13H14F2S
C -1.1032 -2.5263 -0.5377
H -0.9662 1.5544 -1.2375
H -1.6626 -2.9353 0.3054
C 3.0151 2.8270 1.1125
H 4.0195 3.0243 1.4593
H 0.3502 -1.4471 0.6934
H -0.5347 -3.2115 -2.5516
C -1.1185 -3.4886 -1.6831
C -1.8096 -4.6251 -1.6664
S -1.9112 -0.9793 -1.0634
C 2.7627 1.7402 0.2813
H -0.1319 4.0682 1.3264
H 3.5712 1.0894 -0.0214
H -1.5642 2.9361 -0.3222
H -1.8156 1.4806 1.7252
C 1.9696 3.6623 1.4897
F 1.1099 -1.8866 -1.0899
H -1.8039 -5.2934 -2.5145
C 1.4710 1.4894 -0.1673
H -2.3971 -4.9151 -0.8056
C -0.9888 2.0113 -0.2496
C 0.4167 2.3239 0.2049
C -2.0181 -0.1787 0.5003
C -1.6516 1.0866 0.7277
C 0.3070 -2.2396 -0.0525
H 1.2793 0.6440 -0.8163
F 0.8343 -3.3683 0.4903
H 2.1586 4.5112 2.1318
C 0.6785 3.4109 1.0367
H -2.4664 -0.7650 1.2945

Structure: C=C[C@H](S/C=C\Cc1ccccc1)C(F)F